**Proton affinities, calculated (isolated molecules, 298.15 K, from a machine-learned potential, ±0.6 kcal/mol)**

**CC(C=O)Cc1ccccc1**

ion formed,atom,proton affinity (kcal/mol)
CC(C=[OH+])Cc1ccccc1,O,199.0

**N#CC1CCN(N)C(=O)C1**

ion formed,atom,proton affinity (kcal/mol)
N#CC1CCN(N)C(=[OH+])C1,O,210.3
N#CC1CCN([NH3+])C(=O)C1,N,207.3
[NH+]#CC1CCN(N)C(=O)C1,N,187.3

**CC(=O)CNS(=O)(=O)c1cccc(NC(C)=O)c1**

ion formed,atom,proton affinity (kcal/mol)
CC(=O)Nc1cccc(S(=O)(=O)NCC(C)=[OH+])c1,O,215.2
CC(=O)CNS(=O)(=O)c1cccc(NC(C)=[OH+])c1,O,208.6
CC(=O)CNS(=O)(=[OH+])c1cccc(NC(C)=O)c1,O,207.5

**CC(=O)OCc1cccc(CC(=O)O)c1**

ion formed,atom,proton affinity (kcal/mol)
CC(=[OH+])OCc1cccc(CC(=O)O)c1,O,210.3
CC(=O)OCc1cccc(CC(O)=[OH+])c1,O,206.0
CC(=O)OCc1cccc(CC(=O)[OH2+])c1,O,193.7
CC(=O)[OH+]Cc1cccc(CC(=O)O)c1,O,191.8